Molecules in contact (calculated, gas phase, best geometry found, against the relaxed molecules far apart, ±0.4 kJ/mol)

{"pair": "C[C@@H](Cl)C=O with ethylene (C=C)", "interaction_energy_kj_per_mol": -11, "closest_contact": "O···H 2.65 Å"}
{"pair": "C#C[SiH3] with bromomethane (CBr)", "interaction_energy_kj_per_mol": -11, "closest_contact": "H···H 2.85 Å"}
{"pair": "FCF with phenol (Oc1ccccc1)", "interaction_energy_kj_per_mol": -18, "closest_contact": "F···H 2.11 Å"}
{"pair": "CN(C)N1CC1 with chloromethane (CCl)", "interaction_energy_kj_per_mol": -16, "closest_contact": "N···H 2.39 Å"}